Tautomers, calculated (isolated molecules, 298.15 K, from a machine-learned potential, ±0.7 kcal/mol)

{"tautomer_a": "CC(=O)c1cc2cccc(N(C)C)c2[nH]1", "tautomer_b": "C=C(O)c1cc2cccc(N(C)C)c2[nH]1", "delta_h_a_to_b_kcal_per_mol": 14.7, "delta_g_a_to_b_kcal_per_mol": 15.3}
{"tautomer_a": "CC(=O)c1cc2cccc(N(C)C)c2[nH]1", "tautomer_b": "CC(=O)C1C=c2cccc(N(C)C)c2=N1", "delta_h_a_to_b_kcal_per_mol": 31.5, "delta_g_a_to_b_kcal_per_mol": 31.5}
{"tautomer_a": "CC(=O)c1cc2cccc(N(C)C)c2[nH]1", "tautomer_b": "C=C(O)C1C=c2cccc(N(C)C)c2=N1", "delta_h_a_to_b_kcal_per_mol": 44.6, "delta_g_a_to_b_kcal_per_mol": 45.1}
{"tautomer_a": "CC(=O)c1cc2cccc(N(C)C)c2[nH]1", "tautomer_b": "CC(O)=C1C=c2cccc(N(C)C)c2=N1", "delta_h_a_to_b_kcal_per_mol": 22.3, "delta_g_a_to_b_kcal_per_mol": 23.0}